**Computed electron affinities of radicals (isolated molecules, 298.15 K, from a machine-learned potential, ±1.9 kJ/mol)**

radical: anion; electron affinity (kJ/mol)
N#Cc1nc([O])co1: N#Cc1nc([O-])co1; 279